**Enthalpies of homolysis (calculated, isolated molecules, 298.15 K, from a machine-learned potential, ±0.02 eV)**

NN1CC(Cl)CC1=O

bond: radicals formed; enthalpy of homolysis (eV)
C-H: NN1C[C](Cl)CC1=O + [H]; 4.179
C-H: NN1CC(Cl)[CH]C1=O + [H]; 4.137
C-H: NN1[CH]C(Cl)CC1=O + [H]; 3.936
N-H: [NH]N1CC(Cl)CC1=O + [H]; 3.594
C-Cl: NN1C[CH]CC1=O + [Cl]; 3.567
N-N: [NH2] + O=C1CC(Cl)C[N]1; 3.301

NN1CC(O)CC1=O

O-H: NN1CC([O])CC1=O + [H]; 4.611
C-H: NN1CC(O)[CH]C1=O + [H]; 4.176
C-H: NN1C[C](O)CC1=O + [H]; 4.138
C-O: NN1C[CH]CC1=O + [OH]; 4.069
C-H: NN1[CH]C(O)CC1=O + [H]; 4.047
N-H: [NH]N1CC(O)CC1=O + [H]; 3.589
N-N: [NH2] + O=C1CC(O)C[N]1; 3.298

NN1CC(S)CC1=O

C-H: NN1CC(S)[CH]C1=O + [H]; 4.083
C-H: NN1C[C](S)CC1=O + [H]; 4.023
C-H: NN1[CH]C(S)CC1=O + [H]; 3.989
S-H: NN1CC([S])CC1=O + [H]; 3.805
N-H: [NH]N1CC(S)CC1=O + [H]; 3.590
N-N: [NH2] + O=C1CC(S)C[N]1; 3.305
C-S: NN1C[CH]CC1=O + [SH]; 3.138

NN1CCCC1=O

C-H: NN1C[CH]CC1=O + [H]; 4.274
C-H: NN1CC[CH]C1=O + [H]; 4.113
C-H: NN1[CH]CCC1=O + [H]; 4.057
N-H: [NH]N1CCCC1=O + [H]; 3.572
N-N: [NH2] + O=C1CCC[N]1; 3.297

O=C1CC(Br)CN1F

C-H: O=C1C[C](Br)CN1F + [H]; 4.230
C-H: O=C1[CH]C(Br)CN1F + [H]; 4.086
C-H: O=C1CC(Br)[CH]N1F + [H]; 3.996
F-N: O=C1CC(Br)C[N]1 + [F]; 3.008
C-Br: O=C1C[CH]CN1F + [Br]; 2.941

O=C1CC(Br)CN1O

C-H: O=C1C[C](Br)CN1O + [H]; 4.217
C-H: O=C1[CH]C(Br)CN1O + [H]; 4.055
C-H: O=C1CC(Br)[CH]N1O + [H]; 3.874
O-H: [O]N1CC(Br)CC1=O + [H]; 3.477
N-O: O=C1CC(Br)C[N]1 + [OH]; 2.993
C-Br: O=C1C[CH]CN1O + [Br]; 2.937

O=C1CC(Br)CN1S

C-H: O=C1C[C](Br)CN1S + [H]; 4.206
C-H: O=C1[CH]C(Br)CN1S + [H]; 4.087
C-H: O=C1CC(Br)[CH]N1S + [H]; 3.892
S-H: O=C1CC(Br)CN1[S] + [H]; 3.257
N-S: O=C1CC(Br)C[N]1 + [SH]; 3.081
C-Br: O=C1C[CH]CN1S + [Br]; 2.946

O=C1CC(CO)CN1F

O-H: [O]CC1CC(=O)N(F)C1 + [H]; 4.578
C-H: O=C1C[C](CO)CN1F + [H]; 4.294
C-H: O=C1CC(CO)[CH]N1F + [H]; 4.145
C-H: O=C1[CH]C(CO)CN1F + [H]; 4.132
C-H: O=C1CC([CH]O)CN1F + [H]; 4.117
C-O: [CH2]C1CC(=O)N(F)C1 + [OH]; 4.106
C-C: O=C1C[CH]CN1F + [CH2]O; 3.739
F-N: O=C1CC(CO)C[N]1 + [F]; 3.043